**Computed bonds broken and formed (gas phase, 298.15 K, bond dissociation enthalpies in kcal/mol, machine-learned potential, ±0.6 kcal/mol)**

Cc1cc(Br)nc(S(C)(=O)=O)c1 + chloromethane, CCl -> methane, C + Cc1cc(Br)nc(S(=O)(=O)CCl)c1: ΔH 1.0 kcal/mol
  broken: H-C in Cc1cc(Br)nc(S(C)(=O)=O)c1 104.8, C-Cl in chloromethane, CCl 83.6
  formed: H-C in methane, C 104.7, C-Cl in Cc1cc(Br)nc(S(=O)(=O)CCl)c1 82.7

C#CCOc1cccc(C2CC2)c1 + ammonia, N -> Nc1cccc(C2CC2)c1 + hydroxymethylacetylene, C#CCO: ΔH -0.7 kcal/mol
  broken: C-O in C#CCOc1cccc(C2CC2)c1 102.2, N-H in ammonia, N 107.2
  formed: C-N in Nc1cccc(C2CC2)c1 103.8, O-H in hydroxymethylacetylene, C#CCO 106.3

FCCC1CCC1 + hydrogen peroxide, OO -> hydroxycyclobutane, OC1CCC1 + OCCF: ΔH -51.8 kcal/mol
  broken: C-C in FCCC1CCC1 91.3, O-O in hydrogen peroxide, OO 50.1
  formed: C-O in hydroxycyclobutane, OC1CCC1 97.7, C-O in OCCF 95.5